# Calculated reaction enthalpies from bond strengths (isolated molecules, 298.15 K, bond dissociation enthalpies in kcal/mol, ±0.5 kcal/mol)

O=C(Br)CCC(=O)C(F)(F)F + ClCl (chlorine) -> O=C(Br)C(Cl)CC(=O)C(F)(F)F + Cl (hydrogen chloride)
Broken: C-H in O=C(Br)CCC(=O)C(F)(F)F 95.1, Cl-Cl in ClCl (chlorine) 57.8
Formed: C-Cl in O=C(Br)C(Cl)CC(=O)C(F)(F)F 73.2, H-Cl in Cl (hydrogen chloride) 103.0
ΔH = 152.9 - 176.2 = -23.3 kcal/mol

CC(=O)c1cnc(C(F)(F)F)cn1 + CCl (chloromethane) -> C (methane) + CC(=O)c1cnc(C(F)(F)F)c(Cl)n1
Broken: H-C in CC(=O)c1cnc(C(F)(F)F)cn1 108.4, C-Cl in CCl (chloromethane) 83.6
Formed: H-C in C (methane) 104.7, C-Cl in CC(=O)c1cnc(C(F)(F)F)c(Cl)n1 90.1
ΔH = 192.0 - 194.8 = -2.8 kcal/mol

C=CCNS(=O)(=O)CN + [H][H] (hydrogen) -> C=CC (propene) + NCS(N)(=O)=O
Broken: C-N in C=CCNS(=O)(=O)CN 73.5, H-H in [H][H] (hydrogen) 104.1
Formed: C-H in C=CC (propene) 87.4, N-H in NCS(N)(=O)=O 106.3
ΔH = 177.6 - 193.7 = -16.1 kcal/mol

O=CCC=NCF + C (methane) -> CC(=O)CC=NCF + [H][H] (hydrogen)
Broken: C-H in O=CCC=NCF 89.4, C-H in C (methane) 104.7
Formed: C-C in CC(=O)CC=NCF 84.9, H-H in [H][H] (hydrogen) 104.1
ΔH = 194.1 - 189.0 = 5.1 kcal/mol

C=C(C)C=CC(=O)C[N+](=O)[O-] + F (hydrogen fluoride) -> O=C(F)C[N+](=O)[O-] + C=CC(=C)C (isoprene)
Broken: C-C in C=C(C)C=CC(=O)C[N+](=O)[O-] 99.4, F-H in F (hydrogen fluoride) 136.3
Formed: C-F in O=C(F)C[N+](=O)[O-] 118.2, C-H in C=CC(=C)C (isoprene) 111.2
ΔH = 235.7 - 229.4 = 6.3 kcal/mol